Relaxed molecules, calculated positions (bohr). Atoms in no particular order

atom x y z
H1 0.165 4.958 -2.278
H2 1.582 -4.538 2.766
C3 -1.201 0.083 -2.113
C4 2.317 -1.370 0.323
H5 -4.688 -1.911 -1.620
C6 1.319 0.332 -1.436
H7 4.224 1.705 -4.030
C8 2.944 2.340 -2.563
N9 1.908 4.848 -3.080
C10 3.813 4.535 -1.022
H11 -6.305 -7.180 2.274
H12 4.280 -1.212 0.877
C13 -2.735 -1.782 -1.053
H14 5.630 5.323 -1.554
C15 -5.592 -5.608 1.171
C16 -1.715 -3.441 0.710
C17 0.826 -3.231 1.393
H18 0.175 4.258 2.631
H19 -2.007 1.360 -3.494
H20 3.243 7.578 3.111
H21 4.423 3.297 4.003
O22 -3.029 -5.317 1.871
H23 -6.682 -3.911 1.605
Si24 2.870 4.919 2.347
H25 -5.769 -6.039 -0.839

SMILES: COc1ccc([C@H]2N[C@H]2[SiH3])cc1

---

atom x y z
C1 1.017 1.258 -0.162
C2 -2.102 -2.336 1.034
H3 4.384 1.541 -2.374
H4 -2.446 0.280 -2.010
O5 -1.673 4.671 0.778
H6 1.986 0.749 1.594
H7 -2.849 2.081 3.442
C8 3.613 -4.473 -2.403
C9 -1.700 0.297 -0.086
H10 -1.205 -3.751 -0.158
H11 1.659 0.986 -4.165
C12 -3.002 2.395 1.408
C13 3.174 -2.237 -2.433
C14 0.661 4.109 -0.110
C15 -1.045 -2.548 3.579
N16 -0.183 -2.637 5.586
H17 -4.972 2.662 0.901
O18 2.138 5.690 -0.751
H19 -4.114 -2.767 1.126
H20 4.034 -6.435 -2.385
C21 2.625 0.470 -2.418

SMILES: C#CC[C@H]1C(=O)OC[C@@H]1CC#N

---

atom x y z
C1 -3.950 -5.795 2.848
C2 -1.481 -2.444 0.834
C3 -2.792 -3.239 2.850
H4 -1.317 -3.730 -0.753
H5 2.016 4.476 -0.032
C6 4.713 6.461 -3.867
H7 -6.042 -8.106 5.104
C8 1.008 0.748 -1.415
N9 -5.249 -6.390 4.985
F10 3.838 7.743 -5.868
H11 -3.028 -2.037 4.493
H12 3.727 2.734 -5.298
F13 7.219 6.247 -4.184
C14 -0.292 0.005 0.646
C15 3.491 3.937 -3.663
F16 4.336 7.903 -1.829
H17 -5.345 -5.213 6.463
H18 1.182 -0.534 -3.005
H19 -0.468 1.282 2.238
O20 -3.770 -7.251 1.074
C21 2.198 3.198 -1.621

SMILES: NC(=O)/C=C/C=C/C=C/C(F)(F)F

---

atom x y z
C1 2.575 -1.819 -2.029
C2 5.346 -1.771 -2.597
H3 6.020 0.152 -2.804
H4 1.564 4.270 1.106
H5 -2.263 -5.393 -2.979
H6 -4.639 3.681 3.247
C7 -4.211 1.902 2.316
C8 -0.768 0.076 -0.080
H9 -4.291 -2.065 -0.422
N10 1.697 0.105 -0.664
N11 -1.688 2.053 1.274
N12 1.288 -3.786 -2.917
C13 0.067 3.819 2.429
C14 -2.312 -1.945 -0.881
H15 0.929 3.039 4.136
H16 -5.603 1.616 0.830
C17 -1.172 -3.800 -2.300
H18 -4.397 0.378 3.700
Cl19 7.066 -3.136 -0.024
H20 -0.960 5.530 2.913
H21 5.755 -2.901 -4.255

SMILES: CN(C)c1ccnc(CCl)n1

---

atom x y z
O1 1.891 0.893 4.085
H2 0.669 1.075 2.752
H3 -2.549 -2.423 -3.079
C4 -1.343 -4.785 1.116
H5 -2.344 -3.932 2.685
C6 0.683 7.459 -1.145
C7 -1.753 -0.644 -2.460
C8 2.410 -1.717 4.346
H9 1.714 3.480 -0.423
C10 0.431 4.795 -1.305
H11 4.529 -1.967 0.909
C12 -2.516 1.563 -3.434
H13 2.156 8.396 -0.092
H14 3.746 -4.914 2.262
H15 -3.579 -8.080 1.083
H16 1.481 -4.241 -1.683
H17 0.846 -2.687 5.292
C18 -2.042 -7.037 0.237
C19 -1.594 4.055 -2.761
C20 0.820 -3.308 0.040
S21 -3.170 6.668 -3.921
H22 4.042 -1.847 5.592
H23 -3.981 1.451 -4.852
H24 -1.390 10.727 -2.669
H25 -1.077 -7.900 -1.346
O26 0.030 -0.783 -0.612
C27 3.032 -3.021 1.858
C28 -1.138 8.717 -2.473

SMILES: C=C[C@H](CCO)O/C=C\c1cccs1

---

atom x y z
O1 -1.105 0.235 3.726
C2 -3.544 -1.257 0.187
H3 4.698 1.387 -1.319
H4 3.125 2.284 1.535
C5 -1.118 -0.682 1.666
Cl6 -4.377 1.340 -1.713
H7 1.542 2.589 -1.466
O8 -4.725 -3.143 0.348
C9 2.889 1.506 -0.354
O10 0.862 -2.561 -2.554
S11 1.753 -1.696 -0.057

SMILES: C[S@](=O)C(=O)C(=O)Cl

---

atom x y z
H1 -5.265 -4.515 2.257
H2 3.649 4.352 -1.970
H3 0.903 0.595 2.689
O4 -3.191 -1.571 1.162
H5 0.820 0.207 -3.058
H6 1.010 -2.362 -0.875
H7 -6.244 -3.175 -0.675
C8 4.112 1.775 0.530
O9 0.140 3.762 0.521
O10 -2.389 -0.457 -1.227
C11 1.294 1.359 0.808
C12 0.293 -0.450 -1.179
H13 -3.467 -5.087 -0.538
H14 -1.624 3.466 0.198
C15 -4.626 -3.717 0.474
H16 5.106 -0.026 0.619
O17 4.712 2.886 -1.823
H18 4.766 2.957 2.093

SMILES: COOC[C@H](O)CO

---

atom x y z
H1 -0.360 2.547 1.519
C2 2.582 0.934 -0.636
O3 -3.544 -1.643 -0.720
F4 2.764 2.916 -2.263
H5 -1.593 -1.127 3.733
F6 4.300 1.333 1.229
C7 -0.426 -1.538 2.089
H8 1.328 -2.442 2.671
H9 -3.291 1.982 -1.880
C10 -2.027 0.388 -1.612
H11 3.124 -0.776 -1.651
H12 -1.146 -0.120 -3.408
O13 -1.677 -3.271 0.470
C14 -0.038 0.817 0.456

SMILES: FC(F)C1COOC1